Calculated tautomeric equilibria (isolated molecules, 298.15 K, from a machine-learned potential, ±1.7 kJ/mol):

| tautomer A | tautomer B | ΔH (A to B) (kJ/mol) | ΔG (A to B) (kJ/mol) |
| --- | --- | --- | --- |
| CC(C)COC(O)=CS | CC(C)COC(=O)CS | -90 | -91 |
| CC(C)COC(O)C=S | CC(C)COC(=O)CS | -116 | -117 |
| CC=C(O)OCBr | CCC(=O)OCBr | -97 | -97 |
| CCC(=O)OC=C(O)O | CCC(=O)OCC(=O)O | -104 | -106 |
| CC=C(O)OC=C(O)O | CCC(=O)OCC(=O)O | -218 | -216 |
| CC=C(O)OCC(=O)O | CCC(=O)OCC(=O)O | -109 | -110 |